**Reaction energies, computed (isolated molecules, 298.15 K, ±0.4 to 0.9 kcal/mol)**

| reaction | reaction enthalpy (kcal/mol) | ΔG (kcal/mol) |
| --- | --- | --- |
| CC(=O)Br + Cl → CC(=O)Cl + Br | 0.9 | 1.0 |
| CC(=O)Br + ClCl → O=C(Br)CCl + Cl | -22.8 | -22.2 |
| CC(=O)Br + C → CC + O=CBr | 11.6 | 11.1 |
| CC(=O)C(=O)CC(F)(F)F + C#N → CC(=O)C(O)(C#N)CC(F)(F)F | -12.4 | -0.7 |
| CC(=O)C(=O)CC(F)(F)F + C#N → CC(O)(C#N)C(=O)CC(F)(F)F | -11.3 | 0.6 |
| CC(=O)C(=O)CC(F)(F)F + [H][H] → CC(O)C(=O)CC(F)(F)F | -18.5 | -9.0 |
| CC(=O)C(=O)CC(F)(F)F + CN → CN=C(C)C(=O)CC(F)(F)F + O | -5.5 | -4.4 |
| CC(=O)C(=O)CC(F)(F)F + ClCl → O=C(CCl)C(=O)CC(F)(F)F + Cl | -22.8 | -22.0 |
| CC(=O)C(=O)CC(F)(F)F + CO → COC(O)(CC(F)(F)F)C(C)=O | -13.7 | 0.0 |
| CC(=O)C(=O)CC(F)(F)F + C → CC + O=CC(=O)CC(F)(F)F | 11.6 | 11.0 |
| CC(=O)C(=O)CC(F)(F)F + C → CCC(=O)C(C)=O + FC(F)F | 4.8 | 2.7 |
| CC(=O)C(=O)CC1CC1 + C → CC(C)=O + O=CCC1CC1 | 4.9 | 2.4 |
| CC(=O)C(=O)CC1CC1 + [H][H] → CCCCC(=O)C(C)=O | -36.7 | -29.0 |
| CC(=O)C(=O)CC1CC1 + C#N → CC(=O)C(O)(C#N)CC1CC1 | -14.5 | -2.8 |
| CC(=O)C(=O)CC1CC1 + [H][H] → CC(=O)C(O)CC1CC1 | -19.7 | -10.6 |
| CC(=O)C(=O)CC1CC1 + CN → CN=C(CC1CC1)C(C)=O + O | -3.7 | -2.7 |
| CC(=O)C(=O)CC1CC1 + NO → CC(=O)C(CC1CC1)=NO + O | -15.2 | -13.5 |
| CC(=O)C(=O)CC1CC1 + C#N → CC(O)(C#N)C(=O)CC1CC1 | -13.6 | -1.7 |
| CC(=O)C(=O)CC1CC1 + CO → COC(C)(O)C(=O)CC1CC1 | -12.6 | 1.0 |
| CC(=O)C(=O)CCC(=O)O + CO → COC(=O)CCC(=O)C(C)=O + O | -5.0 | -3.6 |
| CC(=O)C(=O)CCC(=O)O + NO → CC(=NO)C(=O)CCC(=O)O + O | -14.9 | -13.1 |
| CC(=O)C(=O)CCC(=O)O + C#N → CC(=O)C(O)(C#N)CCC(=O)O | -13.4 | -1.3 |
| CC(=O)C(=O)CCC(=O)O + NO → CC(=O)C(CCC(=O)O)=NO + O | -13.5 | -11.4 |
| CC(=O)C(=O)CCC(=O)O + CN → CN=C(C)C(=O)CCC(=O)O + O | -4.6 | -3.5 |
| CC(=O)C(=O)CCC(=O)O + C → CC(=O)C(C)=O + CCC(=O)O | 3.2 | 0.4 |
| CC(=O)C(=O)CCC(=O)O + O → CC(O)(O)C(=O)CCC(=O)O | -8.1 | 3.9 |
| CC(=O)C(=O)CCC(=O)O + O → CC(=O)C(O)(O)CCC(=O)O | -7.8 | 4.2 |
| CC(=O)C(=O)CCN + NO → CC(=O)C(CCN)=NO + O | -13.6 | -12.2 |
| CC(=O)C(=O)CCN + CN → CN=C(C)C(=O)CCN + O | -3.0 | -2.5 |
| CC(=O)C(=O)CCN + CN → CN=C(CCN)C(C)=O + O | -3.3 | -1.9 |
| CC(=O)C(=O)CCN + CO → COC(O)(CCN)C(C)=O | -11.1 | 2.5 |
| CC(=O)C(=O)CCN + C#N → CC(O)(C#N)C(=O)CCN | -13.9 | -1.3 |
| CC(=O)C(=O)CCN + CO → COC(C)(O)C(=O)CCN | -12.6 | 1.3 |
| CC(=O)C(=O)CCN + O → CC(=O)C(O)(O)CCN | -10.4 | 2.1 |
| CC(=O)C(=O)CCN + ClCl → CC(=O)C(=O)C(Cl)CN + Cl | -27.2 | -26.5 |
| CC(=O)C(=O)COc1ccccc1 + O[N+](=O)[O-] → CC(=O)C(=O)COc1ccc([N+](=O)[O-])cc1 + O | -31.4 | -29.8 |
| CC(=O)C(=O)COc1ccccc1 + CN → CN=C(C)C(=O)COc1ccccc1 + O | -5.4 | -4.1 |
| CC(=O)C(=O)COc1ccccc1 + NO → CC(=O)C(COc1ccccc1)=NO + O | -14.2 | -12.1 |
| CC(=O)C(=O)COc1ccccc1 + ClCl → CC(=O)C(=O)C(Cl)Oc1ccccc1 + Cl | -27.8 | -27.3 |
| CC(=O)C(=O)COc1ccccc1 + ClCl → CC(=O)C(=O)COc1ccccc1Cl + Cl | -27.5 | -26.8 |
| CC(=O)C(=O)COc1ccccc1 + [H][H] → CC(=O)C(O)COc1ccccc1 | -23.0 | -13.9 |
| CC(=O)C(=O)COc1ccccc1 + O → CC(=O)C(O)(O)COc1ccccc1 | -11.9 | -0.2 |
| CC(=O)C(=O)COc1ccccc1 + CO → COC(O)(COc1ccccc1)C(C)=O | -16.0 | -2.7 |
| CC(=O)C(=O)Cc1ccc(N)cc1 + [H][H] → CC(O)C(=O)Cc1ccc(N)cc1 | -18.5 | -9.1 |
| CC(=O)C(=O)Cc1ccc(N)cc1 + ClCl → CC(=O)C(=O)Cc1ccc(N)cc1Cl + Cl | -29.5 | -28.6 |
| CC(=O)C(=O)Cc1ccc(N)cc1 + ClCl → CC(=O)C(=O)C(Cl)c1ccc(N)cc1 + Cl | -26.3 | -25.6 |
| CC(=O)C(=O)Cc1ccc(N)cc1 + C → CC(C)=O + Nc1ccc(CC=O)cc1 | 5.3 | 2.5 |
| CC(=O)C(=O)Cc1ccc(N)cc1 + O[N+](=O)[O-] → CC(=O)C(=O)Cc1ccc(N)cc1[N+](=O)[O-] + O | -29.3 | -27.2 |
| CC(=O)C(=O)Cc1ccc(N)cc1 + ClCl → CC(=O)C(=O)Cc1ccc(N)c(Cl)c1 + Cl | -30.4 | -29.5 |
| CC(=O)C(=O)Cc1ccc(N)cc1 + NO → CC(=O)C(Cc1ccc(N)cc1)=NO + O | -14.6 | -12.5 |
| CC(=O)C(=O)Cc1ccc(N)cc1 + C#N → CC(=O)C(O)(C#N)Cc1ccc(N)cc1 | -14.1 | -2.2 |
| CC(=O)C(=O)Cc1ccccc1 + C → CC(=O)C(C)=O + Cc1ccccc1 | 2.2 | -0.8 |
| CC(=O)C(=O)Cc1ccccc1 + CN → CN=C(Cc1ccccc1)C(C)=O + O | -4.4 | -2.8 |
| CC(=O)C(=O)Cc1ccccc1 + ClCl → CC(=O)C(=O)C(Cl)c1ccccc1 + Cl | -25.7 | -24.9 |
| CC(=O)C(=O)Cc1ccccc1 + C#N → CC(=O)C(O)(C#N)Cc1ccccc1 | -13.9 | -2.0 |
| CC(=O)C(=O)Cc1ccccc1 + [H][H] → CC(=O)C(O)Cc1ccccc1 | -19.5 | -9.9 |
| CC(=O)C(=O)Cc1ccccc1 + C#N → CC(O)(C#N)C(=O)Cc1ccccc1 | -12.9 | -0.7 |
| CC(=O)C(=O)Cc1ccccc1 + [H][H] → CC(O)C(=O)Cc1ccccc1 | -18.4 | -9.1 |
| CC(=O)C(=O)Cc1ccccc1 + O[N+](=O)[O-] → CC(=O)C(=O)Cc1ccccc1[N+](=O)[O-] + O | -29.1 | -27.1 |